**Enthalpies of homolysis, computed (isolated molecules, 298.15 K, ±2 kJ/mol)**

CC(C)C1CNCCO1

bond: radicals formed | enthalpy of homolysis (kJ/mol)
C-H: [CH2]C(C)C1CNCCO1 + hydrogen atom, [H] | 428.4
C-H: C[C](C)C1CNCCO1 + hydrogen atom, [H] | 408.0
C-H: CC(C)C1CNC[CH]O1 + hydrogen atom, [H] | 405.6
C-H: CC(C)[C]1CNCCO1 + hydrogen atom, [H] | 401.9
N-H: CC(C)C1C[N]CCO1 + hydrogen atom, [H] | 395.8
C-H: CC(C)C1CN[CH]CO1 + hydrogen atom, [H] | 388.5
C-H: CC(C)C1[CH]NCCO1 + hydrogen atom, [H] | 388.0
C-C: methyl radical, [CH3] + C[CH]C1CNCCO1 | 372.1
C-C: isopropyl radical, C[CH]C + [CH]1CNCCO1 | 364.6

CN(C)CNC(=O)CO

N-H: CN(C)C[N]C(=O)CO + hydrogen atom, [H] | 451.4
O-H: CN(C)CNC(=O)C[O] + hydrogen atom, [H] | 441.2
C-N: CN(C)C[NH] + O=[C]CO | 416.8
C-H: CN(C)[CH]NC(=O)CO + hydrogen atom, [H] | 389.0
C-O: [CH2]C(=O)NCN(C)C + hydroxyl radical, [OH] | 385.7
C-H: [CH2]N(C)CNC(=O)CO + hydrogen atom, [H] | 385.1
C-N: [CH2]N(C)C + [NH]C(=O)CO | 382.8
C-C: CN(C)CN[C]=O + [CH2]O | 357.8
C-H: CN(C)CNC(=O)[CH]O + hydrogen atom, [H] | 355.4
C-N: methyl radical, [CH3] + C[N]CNC(=O)CO | 333.4
C-N: C[N]C + [CH2]NC(=O)CO | 319.3

CSc1cc(CO)ccn1

C-H: CSc1cc(CO)[c]cn1 + hydrogen atom, [H] | 477.0
C-H: CSc1[c]c(CO)ccn1 + hydrogen atom, [H] | 475.0
C-H: CSc1cc(CO)c[c]n1 + hydrogen atom, [H] | 450.7
O-H: CSc1cc(C[O])ccn1 + hydrogen atom, [H] | 439.9
C-C: CSc1c[c]ccn1 + [CH2]O | 413.8
C-H: [CH2]Sc1cc(CO)ccn1 + hydrogen atom, [H] | 396.3
C-S: C[S] + OCc1c[c]ncc1 | 354.0
C-H: CSc1cc([CH]O)ccn1 + hydrogen atom, [H] | 347.8
C-O: [CH2]c1ccnc(SC)c1 + hydroxyl radical, [OH] | 344.3
C-S: methyl radical, [CH3] + OCc1ccnc([S])c1 | 310.0

NC(=O)c1ccc([N+](=O)[O-])[nH]1

C-H: NC(=O)c1c[c]c([N+](=O)[O-])[nH]1 + hydrogen atom, [H] | 508.9
C-H: NC(=O)c1[c]cc([N+](=O)[O-])[nH]1 + hydrogen atom, [H] | 499.1
N-H: [NH]C(=O)c1ccc([N+](=O)[O-])[nH]1 + hydrogen atom, [H] | 468.5
C-C: N[C]=O + O=[N+]([O-])c1cc[c][nH]1 | 462.7
C-N: amino radical, [NH2] + O=[C]c1ccc([N+](=O)[O-])[nH]1 | 422.6
N-H: NC(=O)C1=CC=C([N+](=O)[O-])[N]1 + hydrogen atom, [H] | 411.2
C-N: NC(=O)c1cc[c][nH]1 + O=[N+][O-] | 330.0

CC(=O)NN1CCN(S)CC1

C-H: [CH2]C(=O)NN1CCN(S)CC1 + hydrogen atom, [H] | 416.1
C-H: CC(=O)NN1[CH]CN(S)CC1 + hydrogen atom, [H] | 397.4
C-H: CC(=O)NN1C[CH]N(S)CC1 + hydrogen atom, [H] | 396.2
C-C: methyl radical, [CH3] + O=[C]NN1CCN(S)CC1 | 367.1
N-H: CC(=O)[N]N1CCN(S)CC1 + hydrogen atom, [H] | 354.1
C-N: acetyl radical, C[C]=O + [NH]N1CCN(S)CC1 | 326.6
N-N: CC([NH])=O + SN1CC[N]CC1 | 302.7
S-H: CC(=O)NN1CCN([S])CC1 + hydrogen atom, [H] | 298.3
N-S: CC(=O)NN1CC[N]CC1 + sulfanyl radical, [SH] | 265.7

C#Cc1c[nH]c2cc(C3CC3)ccc12

C-C: [C]#C + [c]1c[nH]c2cc(C3CC3)ccc12 | 619.7
C-H: [C]#Cc1c[nH]c2cc(C3CC3)ccc12 + hydrogen atom, [H] | 517.5
C-H: C#Cc1[c][nH]c2cc(C3CC3)ccc12 + hydrogen atom, [H] | 501.6
C-H: C#Cc1c[nH]c2cc(C3CC3)c[c]c12 + hydrogen atom, [H] | 475.4
C-H: C#Cc1c[nH]c2[c]c(C3CC3)ccc12 + hydrogen atom, [H] | 473.9
C-C: C#Cc1c[nH]c2c[c]ccc12 + [CH]1CC1 | 470.4
C-H: C#Cc1c[nH]c2cc(C3CC3)[c]cc12 + hydrogen atom, [H] | 469.5
C-H: C#Cc1c[nH]c2cc(C3[CH]C3)ccc12 + hydrogen atom, [H] | 451.0
C-H: C#Cc1c[nH]c2cc([C]3CC3)ccc12 + hydrogen atom, [H] | 404.4
N-H: C#CC1=C[N]c2cc(C3CC3)ccc21 + hydrogen atom, [H] | 364.7

NC(S)C(=O)NCCO

N-H: NC(S)C(=O)[N]CCO + hydrogen atom, [H] | 467.7
O-H: NC(S)C(=O)NCC[O] + hydrogen atom, [H] | 447.9
N-H: [NH]C(S)C(=O)NCCO + hydrogen atom, [H] | 427.8
C-N: [NH]C(=O)C(N)S + [CH2]CO | 423.0
C-N: NC(S)[C]=O + [NH]CCO | 417.8
C-O: [CH2]CNC(=O)C(N)S + hydroxyl radical, [OH] | 404.2
C-H: NC(S)C(=O)N[CH]CO + hydrogen atom, [H] | 395.2
C-H: NC(S)C(=O)NC[CH]O + hydrogen atom, [H] | 388.2
S-H: NC([S])C(=O)NCCO + hydrogen atom, [H] | 372.8
C-C: [CH2]NC(=O)C(N)S + [CH2]O | 342.5
C-C: N[CH]S + O=[C]NCCO | 334.9
C-H: N[C](S)C(=O)NCCO + hydrogen atom, [H] | 331.8
C-N: amino radical, [NH2] + O=C([CH]S)NCCO | 328.6
C-S: N[CH]C(=O)NCCO + sulfanyl radical, [SH] | 261.7

CS(=O)(=O)c1nccc(O)n1

C-O: CS(=O)(=O)c1n[c]ccn1 + hydroxyl radical, [OH] | 493.9
C-H: CS(=O)(=O)c1nc[c]c(O)n1 + hydrogen atom, [H] | 488.0
C-H: CS(=O)(=O)c1n[c]cc(O)n1 + hydrogen atom, [H] | 457.8
C-H: [CH2]S(=O)(=O)c1nccc(O)n1 + hydrogen atom, [H] | 439.7
O-H: CS(=O)(=O)c1nccc([O])n1 + hydrogen atom, [H] | 439.0
C-S: methyl radical, [CH3] + O=[S](=O)c1nccc(O)n1 | 312.0
C-S: C[S](=O)=O + Oc1ccn[c]n1 | 311.1